Relaxed molecules: calculated positions (Å); atoms in no particular order

atom x y z
H1 0.949 -0.524 0.905
C2 0.760 0.957 -1.414
N3 -1.181 1.054 3.351
O4 -0.199 -1.226 -0.728
H5 2.552 0.965 -2.510
H6 -2.124 -0.807 0.983
C7 -1.186 0.226 2.544
H8 1.866 -0.703 -2.073
H9 0.668 2.035 -1.387
H10 -1.324 0.560 -0.888
C11 1.785 0.374 -2.032
H12 -1.030 -1.776 1.968
C13 -1.166 -0.799 1.501
C14 -0.312 0.203 -0.731
C15 -0.060 -0.541 0.509

Bonds of each atom but hydrogen, with their lengths:
C2: H9 1.082, C11 1.331, C14 1.478
N3: C7 1.156
O4: C14 1.433, C15 1.421
C7: N3 1.156, C13 1.462
C11: C2 1.331, H5 1.080, H8 1.081
C13: H6 1.089, C7 1.462, H12 1.091, C15 1.508
C14: C2 1.478, O4 1.433, H10 1.085, C15 1.468
C15: H1 1.084, O4 1.421, C13 1.508, C14 1.468

Double bond: C2=C11
Triple bond: N3#C7

SMILES: C=C[C@H]1O[C@@H]1CC#N

Atoms in the order of the SMILES: C11, C2, C14, O4, C15, C13, C7, N3


atom x y z
C1 0.850 -1.028 1.331
H2 -3.107 1.818 1.150
H3 -0.343 -2.763 1.291
C4 -2.604 2.141 0.247
H5 -0.782 -0.818 -0.028
H6 -3.184 2.710 -0.466
C7 0.527 -2.265 1.702
H8 1.090 -1.837 -1.252
H9 1.725 -0.537 1.742
H10 1.113 -2.808 2.428
C11 0.054 -0.222 0.354
C12 -0.478 1.062 0.976
O13 0.873 0.188 -0.749
H14 0.383 1.651 1.302
C15 -1.322 1.853 0.027
H16 -0.843 2.186 -0.884
C17 1.234 -0.817 -1.584
F18 1.997 0.650 -3.230
C19 1.781 -0.592 -2.773
H20 2.094 -1.376 -3.443
H21 -1.056 0.798 1.863

Bonds of each atom but hydrogen, with their lengths:
C1: C7 1.331, H9 1.084, C11 1.496
C4: H2 1.083, H6 1.081, C15 1.332
C7: C1 1.331, H3 1.083, H10 1.080
C11: C1 1.496, H5 1.095, C12 1.523, O13 1.434
C12: C11 1.523, H14 1.093, C15 1.496, H21 1.091
O13: C11 1.434, C17 1.356
C15: C4 1.332, C12 1.496, H16 1.082
C17: H8 1.082, O13 1.356, C19 1.328
F18: C19 1.341
C19: C17 1.328, F18 1.341, H20 1.078

Double bonds: C1=C7, C4=C15, C17=C19

SMILES: C=CC[C@H](C=C)O/C=C\F

Atoms in the order of the SMILES: C4, C15, C12, C11, C1, C7, O13, C17, C19, F18


atom x y z
H1 -1.889 0.601 0.253
H2 0.644 0.745 1.996
H3 -0.486 2.719 2.916
C4 -0.943 2.121 2.142
H5 1.320 1.601 -3.032
H6 -0.299 -1.674 1.529
H7 0.456 1.943 -0.663
C8 -2.231 -1.229 2.200
C9 -0.950 0.159 0.605
H10 -1.569 -1.879 0.327
C11 -0.337 1.046 1.644
H12 2.191 -1.547 0.102
H13 -1.925 2.417 1.795
Si14 1.858 -1.835 -1.307
C15 1.887 -0.324 -2.402
N16 -3.038 -1.192 3.027
C17 0.132 1.099 -1.283
H18 -0.808 1.394 -1.767
H19 2.600 -0.358 -3.221
C20 1.167 0.800 -2.314
H21 0.593 -2.590 -1.372
C22 -1.223 -1.246 1.143
H23 2.920 -2.725 -1.828
O24 -0.075 -0.049 -0.490

Bonds of each atom but hydrogen, with their lengths:
C4: H3 1.080, C11 1.331, H13 1.083
C8: N16 1.156, C22 1.461
C9: H1 1.096, C11 1.497, C22 1.529, O24 1.417
C11: H2 1.085, C4 1.331, C9 1.497
Si14: H12 1.476, C15 1.866, H21 1.475, H23 1.480
C15: Si14 1.866, H19 1.086, C20 1.338
N16: C8 1.156
C17: H7 1.096, H18 1.098, C20 1.491, O24 1.411
C20: H5 1.087, C15 1.338, C17 1.491
C22: H6 1.089, C8 1.461, C9 1.529, H10 1.089
O24: C9 1.417, C17 1.411

Double bonds: C4=C11, C15=C20
Triple bond: C8#N16

SMILES: C=C[C@H](CC#N)OC/C=C\[SiH3]

Atoms in the order of the SMILES: C4, C11, C9, C22, C8, N16, O24, C17, C20, C15, Si14


atom x y z
C1 -2.131 -1.771 -0.527
N2 0.569 0.369 0.742
H3 1.818 2.546 1.097
H4 -1.137 -0.323 1.528
H5 1.725 -0.574 -0.741
N6 -3.036 -1.910 0.495
C7 2.457 2.431 0.221
C8 -0.512 -0.310 0.637
H9 0.943 0.956 -1.229
H10 -3.651 -2.701 0.446
O11 2.648 1.068 -0.094
H12 3.437 2.850 0.424
H13 -2.421 -2.277 -1.438
C14 1.447 0.426 -0.406
H15 -2.741 -1.682 1.426
H16 2.004 2.963 -0.623
C17 -0.991 -1.045 -0.518
H18 -0.426 -1.016 -1.437

Bonds of each atom but hydrogen, with their lengths:
C1: N6 1.372, H13 1.082, C17 1.352
N2: C8 1.281, C14 1.446
N6: C1 1.372, H10 1.003, H15 1.003
C7: H3 1.090, O11 1.412, H12 1.085, H16 1.096
C8: N2 1.281, H4 1.088, C17 1.450
O11: C7 1.412, C14 1.397
C14: N2 1.446, H5 1.091, H9 1.101, O11 1.397
C17: C1 1.352, C8 1.450, H18 1.079

Double bonds: C1=C17, N2=C8

SMILES: COC/N=C\C=C/N

Atoms in the order of the SMILES: C7, O11, C14, N2, C8, C17, C1, N6


atom x y z
Si1 0.472 -0.718 -0.353
C2 -0.958 -0.207 -1.428
H3 0.426 2.106 1.802
C4 0.424 0.218 1.278
H5 0.409 -2.163 -0.035
H6 1.284 -0.058 1.897
O7 0.427 1.617 0.977
H8 -1.907 -0.412 -0.934
H9 -0.478 -0.061 1.835
H10 -0.950 -0.735 -2.381
H11 -0.905 0.863 -1.628
H12 1.756 -0.444 -1.030

Bonds of each atom but hydrogen, with their lengths:
Si1: C2 1.861, C4 1.881, H5 1.481, H12 1.477
C2: Si1 1.861, H8 1.089, H10 1.090, H11 1.090
C4: Si1 1.881, H6 1.095, O7 1.431, H9 1.096
O7: H3 0.959, C4 1.431

SMILES: C[SiH2]CO

Atoms in the order of the SMILES: C2, Si1, C4, O7


atom x y z
F1 2.080 1.779 0.473
C2 -0.812 -0.178 1.602
H3 -1.705 -1.460 -1.632
C4 -0.017 1.045 1.235
H5 -1.612 0.747 -0.232
C6 1.465 1.039 1.410
F7 2.016 -0.172 1.383
H8 -0.232 -1.051 1.864
H9 -0.434 2.011 1.477
H10 0.981 1.066 -1.625
N11 0.009 -0.560 -0.742
C12 0.390 0.202 -1.920
C13 -0.727 0.252 0.173
H14 -0.485 0.550 -2.489
H15 -1.014 -2.309 -0.234
H16 -1.735 -0.041 2.142
F17 1.786 1.588 2.595
C18 -0.768 -1.729 -1.120
H19 -0.178 -2.352 -1.790
H20 0.994 -0.425 -2.573

Bonds of each atom but hydrogen, with their lengths:
F1: C6 1.343
C2: C4 1.504, H8 1.080, C13 1.495, H16 1.078
C4: C2 1.504, C6 1.492, H9 1.080, C13 1.504
C6: F1 1.343, C4 1.492, F7 1.331, F17 1.345
F7: C6 1.331
N11: C12 1.454, C13 1.428, C18 1.454
C12: H10 1.088, N11 1.454, H14 1.100, H20 1.088
C13: C2 1.495, C4 1.504, H5 1.092, N11 1.428
F17: C6 1.345
C18: H3 1.101, N11 1.454, H15 1.087, H19 1.089

SMILES: CN(C)[C@H]1C[C@H]1C(F)(F)F

Atoms in the order of the SMILES: C12, N11, C18, C13, C2, C4, C6, F17, F1, F7


atom x y z
C1 2.039 1.078 -0.007
C2 -1.712 -4.214 1.204
C3 2.627 2.451 0.159
H4 2.737 0.322 -0.348
C5 2.329 1.615 1.372
H6 3.660 2.584 -0.122
H7 -2.778 -4.258 0.986
H8 0.509 -2.966 2.169
C9 -0.002 -0.418 -0.032
C10 0.586 -1.192 0.978
H11 -1.051 3.337 -2.994
C12 0.051 1.806 -1.192
H13 1.486 -0.843 1.461
C14 0.030 -2.399 1.380
C15 -1.169 -0.919 -0.627
H16 -1.650 -0.361 -1.413
H17 1.999 3.310 -0.014
C18 -1.715 -2.129 -0.220
H19 -1.574 -4.387 2.270
H20 -2.692 2.837 -2.530
C21 -1.130 -2.892 0.789
C22 0.631 0.852 -0.444
H23 -1.231 -5.036 0.672
H24 0.609 2.689 -1.479
H25 -1.693 3.759 -1.387
H26 1.473 1.901 1.966
C27 -1.682 2.999 -2.170
O28 -1.225 1.758 -1.660
H29 -2.617 -2.487 -0.699
H30 3.156 1.197 1.926

Bonds of each atom but hydrogen, with their lengths:
C1: C3 1.503, H4 1.084, C5 1.508, C22 1.491
C2: H7 1.089, H19 1.089, C21 1.503, H23 1.091
C3: C1 1.503, C5 1.503, H6 1.079, H17 1.078
C5: C1 1.508, C3 1.503, H26 1.080, H30 1.080
C9: C10 1.402, C15 1.402, C22 1.478
C10: C9 1.402, H13 1.079, C14 1.388
C12: C22 1.344, H24 1.083, O28 1.360
C14: H8 1.083, C10 1.388, C21 1.392
C15: C9 1.402, H16 1.077, C18 1.388
C18: C15 1.388, C21 1.394, H29 1.082
C21: C2 1.503, C14 1.392, C18 1.394
C22: C1 1.491, C9 1.478, C12 1.344
C27: H11 1.092, H20 1.084, H25 1.091, O28 1.417
O28: C12 1.360, C27 1.417

Double bond: C12=C22
Aromatic bonds: C9:C10, C9:C15, C10:C14, C14:C21, C15:C18, C18:C21

SMILES: CO/C=C(\c1ccc(C)cc1)C1CC1

Atoms in the order of the SMILES: C27, O28, C12, C22, C9, C15, C18, C21, C2, C14, C10, C1, C5, C3


atom x y z
H1 -0.771 0.110 0.570
H2 -0.225 3.776 0.563
P3 -1.429 2.524 -1.092
H4 -1.456 -0.597 -2.694
H5 -1.667 -2.755 0.876
C6 2.457 -1.737 2.183
C7 -0.980 -1.604 -0.764
H8 0.715 2.696 -2.288
H9 -0.887 2.311 1.273
H10 3.534 -1.685 2.212
C11 1.711 -2.243 1.084
O12 -1.201 -2.021 -1.909
H13 0.591 2.220 0.288
H14 1.951 -0.919 4.162
C15 -1.255 0.731 -1.399
C16 -0.281 3.123 -2.394
C17 0.359 -2.213 1.295
H18 -0.219 4.208 -2.329
H19 -0.481 -3.561 -0.139
C20 -0.377 2.709 0.398
H21 -0.686 2.858 -3.367
O22 -1.505 0.396 -2.661
C23 -0.723 -2.615 0.343
C24 1.658 -1.328 3.211
H25 2.151 -2.616 0.170
S26 0.002 -1.564 2.846
C27 -0.985 -0.201 -0.439

Bonds of each atom but hydrogen, with their lengths:
P3: C15 1.827, C16 1.836, C20 1.833
C6: H10 1.079, C11 1.421, C24 1.365
C7: O12 1.238, C23 1.521, C27 1.440
C11: C6 1.421, C17 1.369, H25 1.081
O12: C7 1.238
C15: P3 1.827, O22 1.329, C27 1.365
C16: P3 1.836, H8 1.089, H18 1.089, H21 1.087
C17: C11 1.369, C23 1.496, S26 1.719
C20: H2 1.090, P3 1.833, H9 1.088, H13 1.090
O22: H4 0.995, C15 1.329
C23: H5 1.093, C7 1.521, C17 1.496, H19 1.089
C24: C6 1.365, H14 1.076, S26 1.712
S26: C17 1.719, C24 1.712
C27: H1 1.077, C7 1.440, C15 1.365

Double bonds: C7=O12, C15=C27
Aromatic bonds: C6:C11, C6:C24, C11:C17, C17:S26, C24:S26

SMILES: CP(C)/C(O)=C/C(=O)Cc1cccs1

Atoms in the order of the SMILES: C20, P3, C16, C15, O22, C27, C7, O12, C23, C17, C11, C6, C24, S26